## Isomers, computed (gas phase, 298.15 K, ±1.6 kJ/mol)

### C6H10F2O2

isomer: relative enthalpy (kJ/mol)
- C=CCCC(O)(O)C(F)F: 46
- C=C(C)C(O)(O)CC(F)F: 31
- C=CCC(O)(O)CC(F)F: 29
- CC(=O)O[C@H](CF)CCF: 0

### C14H24N6O3

- C[C@]1(Nc2ccc(OCNN)nc2O)CCNC[C@H](C(N)=O)C1: 1
- C[C@]1(Nc2ccc(OCNN)nc2O)CCNC[C@@H](C(N)=O)C1: 0

### C4H6F2N4

- NCc1cnnn1C(F)F: 18
- CNc1n[nH]nc1C(F)F: 0

### C12H21BN4O4S

- C[C@H](CB(O)OC(N)=O)[C@H]1CCC[C@H](Oc2nnc[nH]2)SC1: 10
- C[C@H](CB(O)OC(N)=O)[C@@H]1CCC[C@H](Oc2nnc[nH]2)SC1: 9
- C[C@H](CB(O)OC(N)=O)[C@@H]1CCC[C@@H](Oc2nnc[nH]2)SC1: 6
- C[C@H](CB(O)OC(N)=O)[C@H]1CCC[C@@H](Oc2nnc[nH]2)SC1: 0